Conformers, computed (gas phase, atoms numbered as in the SMILES, hydrogens last, ±0.004 eV)

COC(=O)/C=C(/O)CC1CC1:

conformer,shape,energy above the lowest (eV)
1,C1-O2-C3-O4 0°; O2-C3-C5-C6 178°; C5-C6-O7-H16 -2°; C5-C6-C8-C9 104°; C6-C8-C9-C10 -151°,0.000
2,C1-O2-C3-O4 0°; O2-C3-C5-C6 177°; C5-C6-O7-H16 172°; C5-C6-C8-C9 -142°; C6-C8-C9-C10 -157°,0.017
3,C1-O2-C3-O4 0°; O2-C3-C5-C6 -176°; C5-C6-O7-H16 2°; C5-C6-C8-C9 -86°; C6-C8-C9-C10 -78°,0.023
4,C1-O2-C3-O4 0°; O2-C3-C5-C6 -176°; C5-C6-O7-H16 -178°; C5-C6-C8-C9 -105°; C6-C8-C9-C10 153°,0.051

COC(=O)/C=C(\O)CC1CC1:

conformer,shape,energy above the lowest (eV)
1,C1-O2-C3-O4 0°; O2-C3-C5-C6 -180°; C5-C6-O7-H16 0°; C5-C6-C8-C9 -7°; C6-C8-C9-C10 154°; hydrogen bond O7-H···O4 1.72 Å,0.000
2,C1-O2-C3-O4 0°; O2-C3-C5-C6 -179°; C5-C6-O7-H16 0°; C5-C6-C8-C9 -113°; C6-C8-C9-C10 153°; hydrogen bond O7-H···O4 1.72 Å,0.007
3,C1-O2-C3-O4 0°; O2-C3-C5-C6 180°; C5-C6-O7-H16 0°; C5-C6-C8-C9 108°; C6-C8-C9-C10 84°; hydrogen bond O7-H···O4 1.72 Å,0.025
4,C1-O2-C3-O4 0°; O2-C3-C5-C6 180°; C5-C6-O7-H16 0°; C5-C6-C8-C9 -100°; C6-C8-C9-C10 37°; hydrogen bond O7-H···O4 1.72 Å,0.061
5,C1-O2-C3-O4 0°; O2-C3-C5-C6 -179°; C5-C6-O7-H16 0°; C5-C6-C8-C9 -94°; C6-C8-C9-C10 43°; hydrogen bond O7-H···O4 1.72 Å,0.061

C=CCC[C@H](C(=O)O)c1ccc(C(F)(F)F)cc1:

conformer,shape,energy above the lowest (eV)
1,C1-C2-C3-C4 -122°; C2-C3-C4-C5 63°; C3-C4-C5-C6 -179°; C4-C5-C6-O7 -36°; C5-C6-O8-H27 177°,0.000
2,C1-C2-C3-C4 116°; C2-C3-C4-C5 177°; C3-C4-C5-C6 -66°; C4-C5-C6-O7 -36°; C5-C6-O8-H27 177°,0.033
3,C1-C2-C3-C4 -118°; C2-C3-C4-C5 61°; C3-C4-C5-C6 -78°; C4-C5-C6-O7 -36°; C5-C6-O8-H27 177°,0.035
4,C1-C2-C3-C4 -116°; C2-C3-C4-C5 -178°; C3-C4-C5-C6 -66°; C4-C5-C6-O7 -35°; C5-C6-O8-H27 177°,0.038
5,C1-C2-C3-C4 -119°; C2-C3-C4-C5 -180°; C3-C4-C5-C6 -178°; C4-C5-C6-O7 -36°; C5-C6-O8-H27 177°,0.042

CC(=O)NCNCCc1ccccc1:

conformer,shape,energy above the lowest (eV)
1,C1-C2-N4-C5 -173°; C2-N4-C5-N6 94°; N4-C5-N6-C7 179°; C5-N6-C7-C8 68°; N6-C7-C8-C9 62°,0.000
2,C1-C2-N4-C5 175°; C2-N4-C5-N6 -109°; N4-C5-N6-C7 75°; C5-N6-C7-C8 -135°; N6-C7-C8-C9 66°,0.003
3,C1-C2-N4-C5 174°; C2-N4-C5-N6 -94°; N4-C5-N6-C7 -178°; C5-N6-C7-C8 -67°; N6-C7-C8-C9 -62°,0.004
4,C1-C2-N4-C5 175°; C2-N4-C5-N6 -103°; N4-C5-N6-C7 73°; C5-N6-C7-C8 61°; N6-C7-C8-C9 54°,0.010
5,C1-C2-N4-C5 -176°; C2-N4-C5-N6 106°; N4-C5-N6-C7 -79°; C5-N6-C7-C8 179°; N6-C7-C8-C9 61°,0.018